Computed conformers (gas phase, atoms numbered as in the SMILES, hydrogens last, ±0.1 kcal/mol):

C=C[C@H]1[C@H](/C=N\O)OC[C@H]1[N+](=O)[O-]

conformer: shape | relative energy (kcal/mol)
1: C1-C2-C3-C4 124°; C3-C4-C5-N6 93°; C5-N6-O7-H20 178°; C9-C10-N11-O12 -135° | 0.00
2: C1-C2-C3-C4 -2°; C3-C4-C5-N6 119°; C5-N6-O7-H20 177°; C9-C10-N11-O12 -143° | 0.78
3: C1-C2-C3-C4 121°; C3-C4-C5-N6 -65°; C5-N6-O7-H20 -179°; C9-C10-N11-O12 -113° | 2.04
4: C1-C2-C3-C4 -17°; C3-C4-C5-N6 73°; C5-N6-O7-H20 178°; C9-C10-N11-O12 -10° | 2.20

N[C@H]1C[C@H](/C=N\O)CN[C@H]1CO

1: H13-N1-C2-C3 164°; C3-C4-C5-N6 82°; C5-N6-O7-H20 178°; N9-C10-C11-O12 -57°; C10-C11-O12-H27 39°; N1 on C2 axial; C5 on C4 equatorial; C11 on C10 equatorial; hydrogen bond O12-H···N9 2.22 Å | 0.00
2: H13-N1-C2-C3 67°; C3-C4-C5-N6 86°; C5-N6-O7-H20 178°; N9-C10-C11-O12 57°; C10-C11-O12-H27 58°; N1 on C2 axial; C5 on C4 equatorial; C11 on C10 equatorial; hydrogen bond O12-H···N1 1.99 Å | 0.18
3: H13-N1-C2-C3 168°; C3-C4-C5-N6 -63°; C5-N6-O7-H20 -179°; N9-C10-C11-O12 -57°; C10-C11-O12-H27 39°; N1 on C2 axial; C5 on C4 equatorial; C11 on C10 equatorial; hydrogen bond O12-H···N9 2.22 Å | 1.74
4: H13-N1-C2-C3 72°; C3-C4-C5-N6 155°; C5-N6-O7-H20 -179°; N9-C10-C11-O12 -60°; C10-C11-O12-H27 42°; N1 on C2 axial; C5 on C4 equatorial; C11 on C10 equatorial; hydrogen bond O12-H···N9 2.28 Å | 1.97
5: H13-N1-C2-C3 -60°; C3-C4-C5-N6 87°; C5-N6-O7-H20 180°; N9-C10-C11-O12 -57°; C10-C11-O12-H27 38°; N1 on C2 axial; C5 on C4 equatorial; C11 on C10 equatorial; hydrogen bond O12-H···N9 2.24 Å | 2.47

N[C@H]1C[C@H](/C=N\O)CN[C@@H]1CO

1: H13-N1-C2-C3 171°; C3-C4-C5-N6 82°; C5-N6-O7-H20 178°; N9-C10-C11-O12 51°; C10-C11-O12-H27 -33°; N1 on C2 axial; C5 on C4 equatorial; C11 on C10 axial; hydrogen bond O12-H···N9 2.13 Å | 0.00
2: H13-N1-C2-C3 -57°; C3-C4-C5-N6 164°; C5-N6-O7-H20 -178°; N9-C10-C11-O12 56°; C10-C11-O12-H27 -39°; N1 on C2 equatorial; C5 on C4 axial; C11 on C10 equatorial; hydrogen bond O12-H···N9 2.22 Å | 0.75
3: H13-N1-C2-C3 177°; C3-C4-C5-N6 77°; C5-N6-O7-H20 179°; N9-C10-C11-O12 56°; C10-C11-O12-H27 -36°; N1 on C2 equatorial; C5 on C4 axial; C11 on C10 equatorial; hydrogen bond O12-H···N9 2.20 Å | 1.18
4: H13-N1-C2-C3 -62°; C3-C4-C5-N6 78°; C5-N6-O7-H20 178°; N9-C10-C11-O12 -71°; C10-C11-O12-H27 -80°; N1 on C2 equatorial; C5 on C4 axial; C11 on C10 equatorial | 1.18
5: H13-N1-C2-C3 174°; C3-C4-C5-N6 -63°; C5-N6-O7-H20 -180°; N9-C10-C11-O12 51°; C10-C11-O12-H27 -33°; N1 on C2 axial; C5 on C4 equatorial; C11 on C10 axial; hydrogen bond O12-H···N9 2.14 Å | 1.46

CNC[C@H](C)c1cc(CCl)c(S)cc1NO

1: C1-N2-C3-C4 86°; N2-C3-C4-C5 -159°; C3-C4-C6-C7 97°; C7-C8-C9-Cl10 101°; C8-C11-S12-H30 -157°; hydrogen bond N15-H···N2 1.98 Å | 0.00
2: C1-N2-C3-C4 80°; N2-C3-C4-C5 -157°; C3-C4-C6-C7 86°; C7-C8-C9-Cl10 -102°; C8-C11-S12-H30 -45°; hydrogen bond O16-H···N2 1.82 Å | 0.34
3: C1-N2-C3-C4 -99°; N2-C3-C4-C5 57°; C3-C4-C6-C7 -108°; C7-C8-C9-Cl10 -102°; C8-C11-S12-H30 -42°; hydrogen bond N15-H···N2 1.92 Å | 0.98
4: C1-N2-C3-C4 173°; N2-C3-C4-C5 40°; C3-C4-C6-C7 -145°; C7-C8-C9-Cl10 -101°; C8-C11-S12-H30 -43°; hydrogen bond N15-H···N2 1.89 Å | 1.93
5: C1-N2-C3-C4 172°; N2-C3-C4-C5 49°; C3-C4-C6-C7 -111°; C7-C8-C9-Cl10 42°; C8-C11-S12-H30 168°; hydrogen bond N15-H···N2 1.91 Å | 2.16

NC(=O)CC(=O)C(=O)O

1: H10-N1-C2-O3 -9°; N1-C2-C4-C5 -151°; C2-C4-C5-O6 -118°; C4-C5-C7-O8 7°; C5-C7-O9-H14 0°; hydrogen bond O9-H···O6 2.06 Å | 0.00
2: H10-N1-C2-O3 -6°; N1-C2-C4-C5 -28°; C2-C4-C5-O6 21°; C4-C5-C7-O8 1°; C5-C7-O9-H14 0°; hydrogen bond N1-H···O6 2.03 Å; hydrogen bond O9-H···O6 2.02 Å | 0.31
3: H10-N1-C2-O3 167°; N1-C2-C4-C5 26°; C2-C4-C5-O6 -15°; C4-C5-C7-O8 11°; C5-C7-O9-H14 -179°; hydrogen bond N1-H···O6 2.00 Å | 2.09
4: H10-N1-C2-O3 169°; N1-C2-C4-C5 163°; C2-C4-C5-O6 125°; C4-C5-C7-O8 -23°; C5-C7-O9-H14 179° | 2.25

N#C[C@H]1CCN(S)C1

conformer: shape; relative energy (kcal/mol)
1: C5-N6-S7-H14 62°; 0.00
2: C5-N6-S7-H14 -62°; 0.70
3: C5-N6-S7-H14 -120°; 2.20